Bond dissociation enthalpy by substituent (computed, gas phase, 298.15 K, from a machine-learned potential, ±0.6 kcal/mol):

substituent: molecule; product; bond dissociation enthalpy (kcal/mol)
- methylsulfonyl: CS(=O)(=O)C(N)C(=O)NCCc1ccccc1; CS(=O)(=O)C(N)C(=O)N[CH]Cc1ccccc1 + [H]; 92.8
- dimethylamino: CN(C)C(N)C(=O)NCCc1ccccc1; CN(C)C(N)C(=O)N[CH]Cc1ccccc1 + [H]; 93.2
- hydroxymethyl: NC(CO)C(=O)NCCc1ccccc1; NC(CO)C(=O)N[CH]Cc1ccccc1 + [H]; 93.4
- trifluoromethyl: NC(C(=O)NCCc1ccccc1)C(F)(F)F; NC(C(=O)N[CH]Cc1ccccc1)C(F)(F)F + [H]; 93.8
- methoxy: COC(N)C(=O)NCCc1ccccc1; COC(N)C(=O)N[CH]Cc1ccccc1 + [H]; 95.7